A distorted molecule: computed positions (Å), relaxed positions (Å), forces (eV/Å, ±0.009) and work on the way back, half of force times distance (eV); atoms in the order of the SMILES, hydrogens last

## O=C([SiH3])/C=C/[C@@H](O)Oc1ccccc1

| atom | x (Å) | y (Å) | z (Å) | x0 (Å) | y0 (Å) | z0 (Å) | Fx (eV/Å) | Fy (eV/Å) | Fz (eV/Å) | work (eV) |
| --- | --- | --- | --- | --- | --- | --- | --- | --- | --- | --- |
| O1 | -0.422 | -4.389 | 1.498 | -0.376 | -4.348 | 1.549 | 4.616 | 3.513 | 1.520 | 0.217 |
| C2 | 0.532 | -3.390 | 1.758 | 0.386 | -3.402 | 1.701 | -8.878 | -2.942 | -4.358 | 0.790 |
| Si3 | 1.782 | -3.634 | 2.900 | 1.859 | -3.629 | 2.917 | 4.484 | -1.830 | 2.333 | 0.188 |
| C4 | 0.146 | -2.175 | 1.093 | 0.165 | -2.154 | 0.940 | 1.389 | 3.789 | -2.749 | 0.263 |
| C5 | 0.987 | -1.010 | 1.031 | 1.001 | -1.114 | 1.024 | -2.183 | -3.944 | 1.180 | 0.186 |
| C6 | 0.766 | 0.268 | 0.085 | 0.871 | 0.163 | 0.248 | 18.517 | -1.716 | 17.049 | 2.452 |
| O7 | 2.020 | 0.327 | -0.452 | 2.052 | 0.428 | -0.463 | 1.377 | 9.539 | 6.467 | 0.468 |
| O8 | -0.079 | 0.067 | -0.567 | -0.246 | 0.058 | -0.588 | -21.627 | -1.069 | -16.075 | 1.979 |
| C9 | -0.828 | 1.349 | -1.012 | -0.778 | 1.222 | -1.091 | -3.442 | -12.029 | -1.278 | 0.728 |
| C10 | -0.202 | 2.399 | -1.074 | -0.117 | 2.445 | -1.090 | 7.155 | 10.160 | -0.705 | 0.543 |
| C11 | -0.742 | 3.521 | -1.682 | -0.763 | 3.561 | -1.619 | -5.144 | -3.345 | 0.377 | -0.001 |
| C12 | -2.154 | 3.530 | -2.116 | -2.039 | 3.461 | -2.152 | 5.988 | -0.388 | 1.064 | 0.339 |
| C13 | -2.656 | 2.329 | -2.256 | -2.682 | 2.226 | -2.160 | -0.033 | -6.671 | 1.248 | 0.404 |
| C14 | -1.914 | 1.039 | -1.769 | -2.057 | 1.107 | -1.629 | -2.668 | 5.079 | 0.249 | 0.381 |
| H15 | 1.977 | -2.439 | 3.708 | 1.992 | -2.468 | 3.819 | -0.197 | 0.198 | 0.431 | 0.020 |
| H16 | 3.134 | -3.785 | 2.193 | 3.108 | -3.763 | 2.140 | -0.776 | 0.109 | 0.201 | 0.006 |
| H17 | 1.600 | -4.926 | 3.636 | 1.587 | -4.853 | 3.683 | -0.140 | 0.610 | -0.049 | 0.022 |
| H18 | -0.689 | -2.178 | 0.309 | -0.705 | -2.126 | 0.297 | 0.936 | -0.409 | 1.624 | -0.028 |
| H19 | 1.835 | -1.143 | 1.692 | 1.871 | -1.146 | 1.671 | 0.424 | 0.908 | -0.100 | 0.007 |
| H20 | 0.696 | 0.937 | 0.871 | 0.750 | 1.011 | 0.925 | 0.129 | 2.836 | 1.153 | 0.140 |
| H21 | 2.139 | -0.234 | -1.045 | 2.223 | -0.325 | -1.037 | 1.381 | -7.845 | -8.064 | 0.383 |
| H22 | 0.886 | 2.490 | -0.877 | 0.892 | 2.528 | -0.717 | -0.913 | -0.262 | 0.472 | 0.030 |
| H23 | -0.334 | 4.400 | -1.583 | -0.249 | 4.511 | -1.618 | 2.777 | 4.424 | 0.080 | 0.362 |
| H24 | -2.428 | 4.391 | -2.578 | -2.527 | 4.333 | -2.564 | -1.605 | 2.309 | -0.893 | 0.006 |
| H25 | -3.631 | 2.087 | -2.571 | -3.676 | 2.132 | -2.572 | -1.012 | 0.158 | -0.737 | 0.027 |
| H26 | -2.443 | 0.149 | -1.611 | -2.544 | 0.142 | -1.617 | -0.555 | -1.183 | -0.439 | 0.033 |

Sum of the work: 9.945 eV. Energy above the relaxed shape: 9.004 eV